Calculated conformers (gas phase, atoms numbered as in the SMILES, hydrogens last, ±0.4 kJ/mol):

O=C(N[C@H]1C[C@H]2NCN[C@H]3CCC[C@@]23C1)n1cccn1:

| conformer | shape | relative energy (kJ/mol) |
| --- | --- | --- |
| 1 | O1-C2-N3-C4 -3°; C2-N3-C4-C5 166°; O1-C2-N16-C17 -2°; C5 on C6 equatorial; C11 on C10 equatorial; C13 on C14 axial; C15 on C14 equatorial | 0.0 |
| 2 | O1-C2-N3-C4 4°; C2-N3-C4-C5 74°; O1-C2-N16-C17 1°; C5 on C6 equatorial; C11 on C10 equatorial; C13 on C14 axial; C15 on C14 equatorial | 2.3 |
| 3 | O1-C2-N3-C4 4°; C2-N3-C4-C5 83°; O1-C2-N16-C17 2°; C5 on C6 equatorial; C11 on C10 equatorial; C13 on C14 axial; C15 on C14 equatorial | 2.3 |
| 4 | O1-C2-N3-C4 -2°; C2-N3-C4-C5 -63°; O1-C2-N16-C17 0°; C5 on C6 equatorial; C11 on C10 equatorial; C13 on C14 axial; C15 on C14 equatorial | 7.8 |
| 5 | O1-C2-N3-C4 4°; C2-N3-C4-C5 84°; O1-C2-N16-C17 1°; C5 on C6 equatorial; C11 on C10 equatorial; C13 on C14 axial; C15 on C14 equatorial | 9.5 |

O=C(N[C@H]1C[C@H]2NCN[C@@H]3CCC[C@@]32C1)n1cccn1:

| conformer | shape | relative energy (kJ/mol) |
| --- | --- | --- |
| 1 | O1-C2-N3-C4 -1°; C2-N3-C4-C5 -60°; O1-C2-N16-C17 0°; hydrogen bond N7-H···O1 2.18 Å | 0.0 |
| 2 | O1-C2-N3-C4 -4°; C2-N3-C4-C5 156°; O1-C2-N16-C17 -1° | 4.1 |
| 3 | O1-C2-N3-C4 -4°; C2-N3-C4-C5 158°; O1-C2-N16-C17 -1° | 4.4 |
| 4 | O1-C2-N3-C4 0°; C2-N3-C4-C5 -60°; O1-C2-N16-C17 0°; C5 on C6 equatorial; C11 on C10 axial; C13 on C14 equatorial; C15 on C14 axial | 4.5 |
| 5 | O1-C2-N3-C4 4°; C2-N3-C4-C5 83°; O1-C2-N16-C17 0° | 8.2 |

O=C(N[C@H]1C[C@H]2OCCC[C@H]2S1)c1ccccc1:

| conformer | shape | relative energy (kJ/mol) |
| --- | --- | --- |
| 1 | O1-C2-N3-C4 -9°; C2-N3-C4-C5 162°; O1-C2-C13-C14 17°; C5 on C6 equatorial; S12 on C11 axial; hydrogen bond N3-H···O7 2.12 Å | 0.0 |
| 2 | O1-C2-N3-C4 -11°; C2-N3-C4-C5 154°; O1-C2-C13-C14 -19°; C5 on C6 equatorial; S12 on C11 axial; hydrogen bond N3-H···O7 2.13 Å | 1.8 |
| 3 | O1-C2-N3-C4 -9°; C2-N3-C4-C5 164°; O1-C2-C13-C14 14°; hydrogen bond N3-H···O7 2.12 Å | 17.0 |
| 4 | O1-C2-N3-C4 -7°; C2-N3-C4-C5 166°; O1-C2-C13-C14 -159°; hydrogen bond N3-H···O7 2.12 Å | 17.0 |
| 5 | O1-C2-N3-C4 -9°; C2-N3-C4-C5 157°; O1-C2-C13-C14 160°; hydrogen bond N3-H···O7 2.12 Å | 18.6 |

O=C(N[C@H]1C[C@H]2OCCC[C@@H]2S1)c1ccccc1:

| conformer | shape | relative energy (kJ/mol) |
| --- | --- | --- |
| 1 | O1-C2-N3-C4 0°; C2-N3-C4-C5 84°; O1-C2-C13-C14 -22°; C5 on C6 equatorial; S12 on C11 equatorial | 0.0 |
| 2 | O1-C2-N3-C4 7°; C2-N3-C4-C5 -63°; O1-C2-C13-C14 -23°; C5 on C6 equatorial; S12 on C11 equatorial | 4.3 |
| 3 | O1-C2-N3-C4 -166°; C2-N3-C4-C5 128°; O1-C2-C13-C14 43°; C5 on C6 equatorial; S12 on C11 equatorial | 14.6 |
| 4 | O1-C2-N3-C4 150°; C2-N3-C4-C5 140°; O1-C2-C13-C14 -39°; C5 on C6 equatorial; S12 on C11 equatorial | 15.4 |
| 5 | O1-C2-N3-C4 148°; C2-N3-C4-C5 156°; O1-C2-C13-C14 133°; C5 on C6 equatorial; S12 on C11 equatorial | 15.6 |

O=C(N[C@H]1C[C@@H]2OCCC[C@H]2S1)c1ccccc1:

| conformer | shape | relative energy (kJ/mol) |
| --- | --- | --- |
| 1 | O1-C2-N3-C4 -6°; C2-N3-C4-C5 87°; O1-C2-C13-C14 -159°; C5 on C6 equatorial; S12 on C11 equatorial | 0.0 |
| 2 | O1-C2-N3-C4 -6°; C2-N3-C4-C5 117°; O1-C2-C13-C14 -152°; C5 on C6 equatorial; S12 on C11 equatorial | 2.4 |
| 3 | O1-C2-N3-C4 -8°; C2-N3-C4-C5 169°; O1-C2-C13-C14 -157°; C5 on C6 equatorial; S12 on C11 equatorial | 3.5 |
| 4 | O1-C2-N3-C4 8°; C2-N3-C4-C5 -52°; O1-C2-C13-C14 157°; C5 on C6 equatorial; S12 on C11 equatorial | 12.0 |
| 5 | O1-C2-N3-C4 -164°; C2-N3-C4-C5 126°; O1-C2-C13-C14 43°; C5 on C6 equatorial; S12 on C11 equatorial | 18.8 |

O=C(N[C@H]1C[C@@H]2OCCC[C@@H]2S1)c1ccccc1:

| conformer | shape | relative energy (kJ/mol) |
| --- | --- | --- |
| 1 | O1-C2-N3-C4 -2°; C2-N3-C4-C5 89°; O1-C2-C13-C14 7°; C5 on C6 equatorial; S12 on C11 axial | 0.0 |
| 2 | O1-C2-N3-C4 7°; C2-N3-C4-C5 -63°; O1-C2-C13-C14 154°; C5 on C6 equatorial; S12 on C11 axial | 2.9 |
| 3 | O1-C2-N3-C4 8°; C2-N3-C4-C5 -60°; O1-C2-C13-C14 -152°; C5 on C6 equatorial; S12 on C11 axial | 4.7 |
| 4 | O1-C2-N3-C4 -7°; C2-N3-C4-C5 84°; O1-C2-C13-C14 16°; C5 on C6 axial; S12 on C11 equatorial | 5.1 |